Bond dissociation enthalpies of N#CC(N)C(=O)NCF, computed (isolated molecules, 298.15 K, machine-learned potential, ±0.02 eV):

bond,radicals formed,bond dissociation enthalpy (eV)
N-H,N#CC(N)C(=O)[N]CF + [H],4.828
C-F,[CH2]NC(=O)C(N)C#N + [F],4.700
C-N,N#CC(N)C([NH])=O + [CH2]F,4.467
N-H,N#CC([NH])C(=O)NCF + [H],4.453
C-H,N#CC(N)C(=O)N[CH]F + [H],4.278
C-N,N#CC(N)[C]=O + [NH]CF,4.275
C-C,[C]#N + N[CH]C(=O)NCF,4.214
C-H,N#C[C](N)C(=O)NCF + [H],3.512
C-N,N#C[CH]C(=O)NCF + [NH2],3.268
C-C,N#C[CH]N + O=[C]NCF,3.030